Calculated geometry and vibrations of CC(=O)N[C@@H]1C=CCC[C@@H]1NC(C)=O, C10H16N2O2 (gas phase, Å, at the energy minimum)

Vibrational wavenumbers, cm⁻¹: 45, 52, 62, 78, 102, 103, 108, 130, 198, 234, 250, 265, 334, 368, 396, 476, 486, 508, 512, 580, 610, 629, 651, 656, 690, 719, 766, 853, 896, 926, 974, 983, 996, 997, 1020, 1036, 1041, 1062, 1063, 1076, 1109, 1146, 1172, 1186, 1229, 1265, 1277, 1299, 1328, 1343, 1370, 1375, 1378, 1408, 1410, 1423, 1430, 1480, 1480, 1483, 1493, 1496, 1502, 1542, 1571, 1698, 1723, 1736, 3018, 3025, 3040, 3056, 3059, 3065, 3074, 3127, 3140, 3145, 3148, 3149, 3156, 3178, 3524, 3644
Zero-point energy: 161.3 kcal/mol
Entropy at 298.15 K (vibrations below 60 cm^-1 counted as 60): 510.9 J/(mol K)
Rotational constants (GHz): 0.721, 0.640, 0.376

30
CC(=O)N[C@@H]1C=CCC[C@@H]1NC(C)=O
C 0.405 -0.927 0.801
H -0.133 1.569 -4.097
C 0.269 0.615 -3.761
H 2.043 0.005 -0.186
H 1.105 2.334 -0.038
C 0.996 -0.852 2.182
O 1.905 1.544 -2.283
C 0.971 0.195 -0.070
H 1.025 0.303 -4.477
N 0.356 0.166 -1.381
H -1.422 -0.488 1.784
H -3.691 -2.510 0.566
H 1.401 2.383 2.541
H -3.545 -0.960 1.419
C 1.550 0.262 2.669
N -1.053 -0.882 0.937
H -0.532 -0.120 -3.729
C 1.667 1.543 1.897
C 0.809 1.534 0.637
H 0.640 -1.886 0.336
C -1.910 -1.477 0.075
H -0.245 1.675 0.888
H 2.716 1.692 1.626
O -1.537 -1.984 -0.976
H 1.961 0.243 3.672
H -3.941 -1.008 -0.311
H 0.937 -1.745 2.791
C 0.930 0.820 -2.421
H -0.316 -0.566 -1.568
C -3.361 -1.477 0.479